**Conformers of CCOc1nnccc1S[C@@H]1CNC[C@@H](OP(C)C)C1, calculated (isolated molecules, atoms numbered as in the SMILES, hydrogens last, ±0.4 kJ/mol)**

| conformer | shape | relative energy (kJ/mol) |
| --- | --- | --- |
| 1 | C1-C2-O3-C4 180°; C2-O3-C4-N5 5°; C8-C9-S10-C11 -136°; C9-S10-C11-C12 171°; C14-C15-O16-P17 -87°; S10 on C11 equatorial; O16 on C15 axial | 0.0 |
| 2 | C1-C2-O3-C4 -178°; C2-O3-C4-N5 -2°; C8-C9-S10-C11 140°; C9-S10-C11-C12 -53°; C14-C15-O16-P17 -75°; S10 on C11 equatorial; O16 on C15 axial | 1.4 |
| 3 | C1-C2-O3-C4 80°; C2-O3-C4-N5 2°; C8-C9-S10-C11 137°; C9-S10-C11-C12 -54°; C14-C15-O16-P17 -79°; S10 on C11 equatorial; O16 on C15 axial | 5.2 |
| 4 | C1-C2-O3-C4 -80°; C2-O3-C4-N5 -2°; C8-C9-S10-C11 136°; C9-S10-C11-C12 -49°; C14-C15-O16-P17 -159°; S10 on C11 axial; O16 on C15 equatorial | 10.1 |
| 5 | C1-C2-O3-C4 80°; C2-O3-C4-N5 3°; C8-C9-S10-C11 -89°; C9-S10-C11-C12 -67°; C14-C15-O16-P17 -125°; S10 on C11 equatorial; O16 on C15 axial | 18.2 |